## Torsional energies of NC(=O)c1ccncn1 (calculated, isolated molecules, the rest relaxed at each angle, atoms numbered as in the SMILES, hydrogens last, ±0.4 kJ/mol)

| N1-C2-C4-C5 angle (degrees) | energy (kJ/mol) |
| --- | --- |
| -150 | 5.9 |
| -120 | 22.1 |
| -90 | 35.7 |
| -60 | 37.0 |
| -30 | 36.6 |
| 0 | 42.2 |
| 30 | 36.6 |
| 60 | 37.0 |
| 90 | 35.7 |
| 120 | 22.1 |
| 150 | 5.9 |
| 180 | 0.0 |